Computed enthalpies of isomers (gas phase, 298.15 K)

C8H13N (±0.4 kcal/mol):

| isomer | enthalpy above the lowest of these (kcal/mol) |
| --- | --- |
| C=C(C)[C@@H](N)CC#CC | 11.2 |
| C#CC(=N)CC(C)(C)C | 7.4 |
| C=C(C)C(=N)CC1CC1 | 0.0 |

C8H9NO (±0.5 kcal/mol):

| isomer | enthalpy above the lowest of these (kcal/mol) |
| --- | --- |
| C=C/C=C/OCC(=C)C#N | 59.7 |
| C=C(C)[C@@H](C=O)/C=C\C#N | 42.8 |
| C=Cc1ccncc1OC | 33.1 |
| C=CCC(=O)c1ccc[nH]1 | 20.9 |
| N=C(O)Cc1ccccc1 | 1.2 |
| CC(=O)c1cccc(N)c1 | 0.0 |

C8H14FNO (±0.2 kcal/mol):

| isomer | enthalpy above the lowest of these (kcal/mol) |
| --- | --- |
| CC(=O)N[C@H]1CC[C@H](F)CC1 | 0.5 |
| CC(=O)N[C@H]1CC[C@@H](F)CC1 | 0.0 |

C10H14N6O (±0.3 kcal/mol):

| isomer | enthalpy above the lowest of these (kcal/mol) |
| --- | --- |
| NN(/C=N\O)c1c[nH]c(NCc2cc[nH]c2)c1 | 2.1 |
| NN(/C=N/O)c1c[nH]c(NCc2cc[nH]c2)c1 | 0.0 |